## Calculated geometry (isolated molecules, Å, at the energy minimum)

28
C13H13NO
C -0.1439 -0.8053 -0.4045
H 1.5730 -0.2664 0.7303
H 0.0550 -2.3857 -2.7248
C -1.0218 1.5321 1.8595
H 4.2020 -2.0803 -1.9979
H 0.2016 -0.8061 1.7031
C -1.5900 -2.3224 -0.5538
H -1.1556 4.8895 1.4100
C 0.4884 -0.2054 0.8381
C -0.8210 3.8677 1.3016
H 0.7604 4.3589 -0.0653
N -1.6012 -0.9722 -0.3393
C 0.6892 2.2552 0.3396
C 0.2559 3.5688 0.4728
H -2.3557 -0.3056 -0.3237
O -2.4593 -3.1409 -0.7001
H 1.5317 2.0282 -0.3017
C -1.4591 2.8461 1.9950
C 3.1640 -2.2992 -1.9621
C -0.0517 -2.3420 -0.5790
H -1.5154 0.7395 2.4073
C 0.0573 1.2217 1.0327
H -2.2932 3.0708 2.6448
C 1.9888 -2.5667 -1.9409
H 0.3851 -3.9257 -1.9567
H 0.1753 -0.2608 -1.2962
H 0.3836 -2.8414 0.2857
C 0.5569 -2.8524 -1.8747

Structure: C#CC[C@@H]1C(=O)N[C@H]1Cc1ccccc1